Enthalpies of homolysis of O=[N+]([O-])OCCCCl (calculated, gas phase, 298.15 K, some bonds left out, from a machine-learned potential, ±0.5 kcal/mol)

| bond | radicals formed | enthalpy of homolysis (kcal/mol) |
| --- | --- | --- |
| N-O | O=[N+][O-] + [O]CCCCl | 41.0 |
| C-O | [O][N+](=O)[O-] + [CH2]CCCl | 83.4 |
| C-Cl | [CH2]CCO[N+](=O)[O-] + chlorine atom, [Cl] | 85.1 |
| C-C | [CH2]CO[N+](=O)[O-] + [CH2]Cl | 89.4 |
| C-C | [CH2]O[N+](=O)[O-] + [CH2]CCl | 90.0 |
| C-H | O=[N+]([O-])OCC[CH]Cl + hydrogen atom, [H] | 98.1 |
| C-H | O=[N+]([O-])OC[CH]CCl + hydrogen atom, [H] | 99.7 |